# Tautomers (calculated, gas phase, 298.15 K, from a machine-learned potential, ±3 kJ/mol)

tautomer A,tautomer B,ΔH (A to B) (kJ/mol),ΔG (A to B) (kJ/mol)
CC(C)(C)c1cccc(C(O)=NCO)c1,CC(C)(C)c1cccc(C(=O)NCO)c1,-55.5,-56.1